**Calculated conformers of CN[C@@H]1C[C@](COC(=O)CN(C)C)(C(=O)Oc2nnc(Cl)[nH]2)CN1 (gas phase, atoms numbered as in the SMILES, hydrogens last, machine-learned potential, ±0.004 eV)**

conformer	shape	relative energy (eV)
1	C1-N2-C3-C4 -176°; C4-C5-C6-O7 -68°; C5-C6-O7-C8 -136°; C6-O7-C8-O9 -12°; O7-C8-C10-N11 -85°; hydrogen bond N22-H···O15 2.04 Å	0.000
2	C1-N2-C3-C4 -175°; C4-C5-C6-O7 -64°; C5-C6-O7-C8 179°; C6-O7-C8-O9 -2°; O7-C8-C10-N11 -176°; hydrogen bond N22-H···O15 2.06 Å	0.076
3	C1-N2-C3-C4 -178°; C4-C5-C6-O7 -180°; C5-C6-O7-C8 -175°; C6-O7-C8-O9 2°; O7-C8-C10-N11 -40°; hydrogen bond N22-H···O15 2.06 Å	0.145
4	C1-N2-C3-C4 -65°; C4-C5-C6-O7 -71°; C5-C6-O7-C8 -177°; C6-O7-C8-O9 -3°; O7-C8-C10-N11 -179°; hydrogen bond N22-H···O15 2.06 Å	0.156
5	C1-N2-C3-C4 -166°; C4-C5-C6-O7 -62°; C5-C6-O7-C8 180°; C6-O7-C8-O9 -2°; O7-C8-C10-N11 176°; hydrogen bond N22-H···O15 2.06 Å	0.173